A distorted molecule, computed positions (Å) and forces (kcal/mol/Å, ±0.2). Atoms in the order of the SMILES, hydrogens last

COC(=S)CC=O:

Energy above the relaxed shape: 1.4 kcal/mol

{"atoms": ["C", "O", "C", "S", "C", "C", "O", "H", "H", "H", "H", "H", "H"],
 "positions": [[2.301, 0.338, 0.006], [0.939, 0.66, -0.207], [0.061, -0.349, -0.343], [0.411, -1.934, -0.315], [-1.325, 0.17, -0.524], [-2.129, -0.126, 0.737], [-2.827, 0.703, 1.287], [2.804, 1.305, 0.084], [2.655, -0.275, -0.811], [2.403, -0.228, 0.944], [-1.827, -0.359, -1.321], [-1.354, 1.235, -0.67], [-2.095, -1.139, 1.099]],
 "forces": [[4.4, -2.0, 16.4], [-24.2, -5.1, -1.4], [14.2, 10.8, -8.4], [3.9, -5.0, 2.5], [-4.5, 0.0, 20.4], [-19.6, 27.2, 1.5], [12.9, -10.1, -8.7], [-0.1, -7.8, -3.2], [6.1, -0.2, -3.7], [1.0, 4.4, -7.9], [-0.2, -3.3, -7.8], [1.8, 8.6, -5.1], [4.3, -17.5, 5.3]]}